**Enthalpies of isomers, calculated (isolated molecules, 298.15 K, ±1 kJ/mol)**

C10H17BrN2O2:

isomer: relative enthalpy (kJ/mol)
C[C@@]12CCN[C@H]([N+](=O)[O-])[C@@H]1CC[C@H](Br)C2: 24
C[C@@]12CCN[C@H]([N+](=O)[O-])[C@@H]1CC[C@@H](Br)C2: 14
C[C@@]12CCN[C@@H]([N+](=O)[O-])[C@@H]1CC[C@@H](Br)C2: 0
C[C@@]12CCN[C@@H]([N+](=O)[O-])[C@H]1CC[C@@H](Br)C2: 39

C10H15NO3:

CC(=O)C/C=N/OC(=O)CC1CCC1: 3
CC(=O)C/C=N\OC(=O)CC1CCC1: 0